**Electron affinities of radicals, computed (gas phase, 298.15 K, machine-learned potential, ±0.5 kcal/mol)**

radical	anion	electron affinity (kcal/mol)
C=NOC(=O)[CH]CO	C=NOC(=O)[CH-]CO	50.9
C=NOC(=O)CC[O]	C=NOC(=O)CC[O-]	50.9
C=NOC(=O)[CH]Cc1ccccc1	C=NOC(=O)[CH-]Cc1ccccc1	46.9
C=NOC(=O)[CH]F	C=NOC(=O)[CH-]F	43.9
C=NOC(=O)[CH]N	C=NOC(=O)[CH-]N	27.2
C=NOC(=O)C[NH]	C=NOC(=O)C[NH-]	27.1
C=NOC(=O)[CH]NC(C)=O	C=NOC(=O)[CH-]NC(C)=O	42.9
C=NOC(=O)C[N]C(C)=O	C=NOC(=O)C[N-]C(C)=O	68.1
[CH2]C(=O)NCC(=O)ON=C	C=NOC(=O)CNC([CH2-])=O	42.1
C=NOC(=O)[CH]Oc1ccccc1	C=NOC(=O)[CH-]Oc1ccccc1	45.3
C=NOC(=O)[CH]P(C)C	C=NOC(=O)[CH-]P(C)C	50.6
C=NOC(=O)[CH]S	C=NOC(=O)[CH-]S	42.8
C=NOC(=O)C[S]	C=NOC(=O)C[S-]	56.8